**Conformers (computed, isolated molecules, atoms numbered as in the SMILES, hydrogens last, ±0.004 eV)**

**C=C[C@@H](COC)S/C=C/C(F)(F)F**

conformer,shape,ΔE (eV)
1,C1-C2-C3-C4 125°; C2-C3-C4-O5 61°; C3-C4-O5-C6 179°; C2-C3-S7-C8 69°; C3-S7-C8-C9 163°,0.000
2,C1-C2-C3-C4 -10°; C2-C3-C4-O5 66°; C3-C4-O5-C6 174°; C2-C3-S7-C8 -57°; C3-S7-C8-C9 -170°,0.012
3,C1-C2-C3-C4 -10°; C2-C3-C4-O5 67°; C3-C4-O5-C6 174°; C2-C3-S7-C8 -56°; C3-S7-C8-C9 -176°,0.013
4,C1-C2-C3-C4 127°; C2-C3-C4-O5 -65°; C3-C4-O5-C6 180°; C2-C3-S7-C8 60°; C3-S7-C8-C9 166°,0.018
5,C1-C2-C3-C4 120°; C2-C3-C4-O5 -175°; C3-C4-O5-C6 -176°; C2-C3-S7-C8 167°; C3-S7-C8-C9 176°,0.031

**C=C[C@@H](COC)S/C=C\C(F)(F)F**

conformer,shape,ΔE (eV)
1,C1-C2-C3-C4 124°; C2-C3-C4-O5 61°; C3-C4-O5-C6 178°; C2-C3-S7-C8 69°; C3-S7-C8-C9 174°,0.000
2,C1-C2-C3-C4 -6°; C2-C3-C4-O5 -65°; C3-C4-O5-C6 179°; C2-C3-S7-C8 -57°; C3-S7-C8-C9 -170°,0.039
3,C1-C2-C3-C4 120°; C2-C3-C4-O5 -175°; C3-C4-O5-C6 -175°; C2-C3-S7-C8 165°; C3-S7-C8-C9 177°,0.054
4,C1-C2-C3-C4 123°; C2-C3-C4-O5 -67°; C3-C4-O5-C6 179°; C2-C3-S7-C8 167°; C3-S7-C8-C9 174°,0.054
5,C1-C2-C3-C4 120°; C2-C3-C4-O5 57°; C3-C4-O5-C6 177°; C2-C3-S7-C8 -57°; C3-S7-C8-C9 178°,0.074

**ONc1nccnn1**

conformer,shape,ΔE (eV)
1,H9-O1-N2-C3 -13°; O1-N2-C3-N4 -165°; hydrogen bond O1-H···N8 1.95 Å,0.000
2,H9-O1-N2-C3 -19°; O1-N2-C3-N4 22°; hydrogen bond O1-H···N4 2.00 Å,0.038

**C/N=C(/N)COC(C)=O**

conformer,shape,ΔE (eV)
1,N2-C3-N4-H13 -141°; N2-C3-C5-O6 66°; C3-C5-O6-C7 74°; C5-O6-C7-C8 -177°,0.000
2,N2-C3-N4-H13 16°; N2-C3-C5-O6 -167°; C3-C5-O6-C7 -178°; C5-O6-C7-C8 179°,0.033
3,N2-C3-N4-H13 -152°; N2-C3-C5-O6 139°; C3-C5-O6-C7 -80°; C5-O6-C7-C8 179°,0.057

**C/N=C(\N)COC(C)=O**

conformer,shape,ΔE (eV)
1,N2-C3-N4-H13 14°; N2-C3-C5-O6 118°; C3-C5-O6-C7 88°; C5-O6-C7-C8 176°; hydrogen bond N4-H···O9 2.10 Å,0.000
2,N2-C3-N4-H13 18°; N2-C3-C5-O6 -106°; C3-C5-O6-C7 -87°; C5-O6-C7-C8 -174°; hydrogen bond N4-H···O9 2.06 Å,0.000
3,N2-C3-N4-H13 -13°; N2-C3-C5-O6 -118°; C3-C5-O6-C7 -88°; C5-O6-C7-C8 -176°; hydrogen bond N4-H···O9 2.09 Å,0.010
4,N2-C3-N4-H13 -159°; N2-C3-C5-O6 145°; C3-C5-O6-C7 175°; C5-O6-C7-C8 -179°,0.064
5,N2-C3-N4-H13 -165°; N2-C3-C5-O6 154°; C3-C5-O6-C7 -80°; C5-O6-C7-C8 -179°,0.097

**CO[C@@H]1CCCNC1**

conformer,shape,ΔE (eV)
1,C1-O2-C3-C4 -67°; O2 on C3 axial,0.000
2,C1-O2-C3-C4 -163°; O2 on C3 equatorial,0.001
3,C1-O2-C3-C4 -163°; O2 on C3 axial,0.009
4,C1-O2-C3-C4 -74°; O2 on C3 equatorial,0.031
5,C1-O2-C3-C4 179°; O2 on C3 axial,0.057